# Conformers, computed (gas phase, atoms numbered as in the SMILES, hydrogens last, from a machine-learned potential, ±0.4 kJ/mol)

## CC(=O)[C@@](N)(C#N)Cc1ccc(C(F)(F)F)cc1

conformer,shape,ΔE (kJ/mol)
1,C1-C2-C4-N5 -138°; C2-C4-N5-H22 -43°; C2-C4-C8-C9 -55°; C4-C8-C9-C10 -83°; C11-C12-C13-F14 43°,0.0
2,C1-C2-C4-N5 -132°; C2-C4-N5-H22 -48°; C2-C4-C8-C9 -57°; C4-C8-C9-C10 -84°; C11-C12-C13-F14 64°,2.1
3,C1-C2-C4-N5 -149°; C2-C4-N5-H22 -39°; C2-C4-C8-C9 175°; C4-C8-C9-C10 84°; C11-C12-C13-F14 135°,3.8
4,C1-C2-C4-N5 -49°; C2-C4-N5-H22 -174°; C2-C4-C8-C9 177°; C4-C8-C9-C10 84°; C11-C12-C13-F14 -148°,4.7
5,C1-C2-C4-N5 -163°; C2-C4-N5-H22 -43°; C2-C4-C8-C9 63°; C4-C8-C9-C10 -92°; C11-C12-C13-F14 42°,4.7

## CC(=O)C[C@@](C)(N)C#N

conformer,shape,ΔE (kJ/mol)
1,C1-C2-C4-C5 -171°; C2-C4-C5-C6 179°; C4-C5-N7-H18 -176°; hydrogen bond N7-H···O3 2.18 Å,0.0
2,C1-C2-C4-C5 175°; C2-C4-C5-C6 -66°; C4-C5-N7-H18 -69°; hydrogen bond N7-H···O3 2.21 Å,7.4
3,C1-C2-C4-C5 105°; C2-C4-C5-C6 66°; C4-C5-N7-H18 -177°,8.8
4,C1-C2-C4-C5 175°; C2-C4-C5-C6 64°; C4-C5-N7-H18 -177°,9.3

19
CC(=O)C[C@@](C)(N)C#N conformer 1, 0.0 kJ/mol
C -2.59 1.12 -0.62
C -1.56 0.08 -0.29
O -1.81 -1.11 -0.31
C -0.18 0.60 0.07
C 0.91 -0.46 0.19
C 2.24 0.21 0.53
N 0.57 -1.39 1.26
C 1.07 -1.14 -1.13
N 1.23 -1.66 -2.15
H -2.61 1.90 0.14
H -3.56 0.66 -0.72
H -2.32 1.60 -1.57
H -0.26 1.11 1.03
H 0.11 1.35 -0.67
H 3.03 -0.54 0.61
H 2.53 0.91 -0.25
H 2.14 0.72 1.48
H 1.32 -2.06 1.39
H -0.27 -1.90 1.01

19
CC(=O)C[C@@](C)(N)C#N conformer 2, 7.4 kJ/mol
C -2.66 -0.93 -0.13
C -1.26 -0.54 -0.52
O -0.79 -0.87 -1.59
C -0.51 0.29 0.50
C 0.96 0.58 0.15
C 1.80 -0.71 0.13
N 1.00 1.35 -1.09
C 1.49 1.45 1.22
N 1.91 2.10 2.08
H -3.24 -0.05 0.16
H -3.15 -1.44 -0.95
H -2.63 -1.58 0.74
H -1.04 1.23 0.60
H -0.57 -0.22 1.47
H 1.76 -1.21 1.09
H 2.84 -0.46 -0.08
H 1.43 -1.37 -0.65
H 0.71 0.74 -1.85
H 1.95 1.65 -1.28

19
CC(=O)C[C@@](C)(N)C#N conformer 3, 8.8 kJ/mol
C -1.56 -0.56 2.01
C -0.53 0.39 1.47
O -0.60 1.59 1.63
C 0.63 -0.21 0.69
C 0.51 -0.02 -0.83
C 0.61 1.45 -1.23
N 1.62 -0.74 -1.44
C -0.80 -0.55 -1.28
N -1.81 -1.00 -1.63
H -1.97 -1.17 1.20
H -2.36 -0.01 2.50
H -1.09 -1.24 2.72
H 1.55 0.27 1.01
H 0.70 -1.28 0.90
H 0.52 1.55 -2.31
H 1.59 1.83 -0.92
H -0.16 2.04 -0.75
H 1.62 -0.60 -2.45
H 1.54 -1.74 -1.28

19
CC(=O)C[C@@](C)(N)C#N conformer 4, 9.3 kJ/mol
C -0.81 -0.03 -2.75
C -0.21 -0.47 -1.44
O 0.33 -1.55 -1.31
C -0.33 0.52 -0.30
C 0.16 0.05 1.07
C 1.66 -0.22 1.09
N -0.11 1.14 2.01
C -0.58 -1.17 1.46
N -1.20 -2.08 1.84
H -0.54 -0.73 -3.53
H -0.49 0.97 -3.00
H -1.90 -0.01 -2.65
H -1.38 0.83 -0.23
H 0.23 1.42 -0.56
H 2.18 0.68 0.78
H 1.91 -1.04 0.42
H 1.97 -0.48 2.10
H 0.24 0.90 2.92
H -1.11 1.29 2.10

## CC(=O)C[C@@](N)(C#N)C1CC1

conformer,shape,ΔE (kJ/mol)
1,C1-C2-C4-C5 -171°; C2-C4-C5-N6 -62°; C4-C5-N6-H17 67°; C4-C5-C9-C10 -84°; hydrogen bond N6-H···O3 2.19 Å,0.0
2,C1-C2-C4-C5 -165°; C2-C4-C5-N6 -63°; C4-C5-N6-H17 173°; C4-C5-C9-C10 76°; hydrogen bond N6-H···O3 2.12 Å,5.8
3,C1-C2-C4-C5 176°; C2-C4-C5-N6 62°; C4-C5-N6-H17 176°; C4-C5-C9-C10 -82°; hydrogen bond N6-H···O3 2.21 Å,7.0
4,C1-C2-C4-C5 -102°; C2-C4-C5-N6 57°; C4-C5-N6-H17 69°; C4-C5-C9-C10 -85°,9.9
5,C1-C2-C4-C5 91°; C2-C4-C5-N6 173°; C4-C5-N6-H17 -177°; C4-C5-C9-C10 -163°,11.0

## CC(=O)C[C@@](N)(C#N)[C@@H]1CO1

conformer,shape,ΔE (kJ/mol)
1,C1-C2-C4-C5 -170°; C2-C4-C5-N6 -63°; C4-C5-N6-H17 -175°; C4-C5-C9-C10 -103°; hydrogen bond N6-H···O3 2.20 Å,0.0
2,C1-C2-C4-C5 -168°; C2-C4-C5-N6 -60°; C4-C5-N6-H17 54°; C4-C5-C9-C10 150°; hydrogen bond N6-H···O3 2.19 Å,4.7
3,C1-C2-C4-C5 168°; C2-C4-C5-N6 -179°; C4-C5-N6-H17 -176°; C4-C5-C9-C10 -111°,6.1
4,C1-C2-C4-C5 -103°; C2-C4-C5-N6 56°; C4-C5-N6-H17 -174°; C4-C5-C9-C10 -104°,8.0
5,C1-C2-C4-C5 106°; C2-C4-C5-N6 58°; C4-C5-N6-H17 64°; C4-C5-C9-C10 149°,9.8

## CC(=O)C[C@@](N)(C#N)CC(=O)O

conformer,shape,ΔE (kJ/mol)
1,C1-C2-C4-C5 -169°; C2-C4-C5-N6 -63°; C4-C5-N6-H18 62°; C4-C5-C9-C10 -179°; C5-C9-C10-O11 -12°; hydrogen bond N6-H···O3 2.16 Å; hydrogen bond N6-H···O11 2.18 Å,0.0
2,C1-C2-C4-C5 -170°; C2-C4-C5-N6 -62°; C4-C5-N6-H18 63°; C4-C5-C9-C10 69°; C5-C9-C10-O11 -71°; hydrogen bond N6-H···O3 2.14 Å,2.6
3,C1-C2-C4-C5 159°; C2-C4-C5-N6 71°; C4-C5-N6-H18 177°; C4-C5-C9-C10 -53°; C5-C9-C10-O11 59°; hydrogen bond N6-H···O3 2.23 Å,4.9
4,C1-C2-C4-C5 -179°; C2-C4-C5-N6 62°; C4-C5-N6-H18 176°; C4-C5-C9-C10 -176°; C5-C9-C10-O11 -11°; hydrogen bond N6-H···O11 2.26 Å; hydrogen bond N6-H···O3 2.24 Å,5.3
5,C1-C2-C4-C5 109°; C2-C4-C5-N6 -179°; C4-C5-N6-H18 -59°; C4-C5-C9-C10 61°; C5-C9-C10-O11 10°; hydrogen bond N6-H···O11 2.22 Å,6.9

## CC(=O)CC(N)(C#N)CC(C)=O

conformer,shape,ΔE (kJ/mol)
1,C1-C2-C4-C5 170°; C2-C4-C5-N6 62°; C4-C5-N6-H18 180°; C4-C5-C9-C10 178°; C5-C9-C10-C11 -169°; hydrogen bond N6-H···O12 2.16 Å; hydrogen bond N6-H···O3 2.16 Å,0.0
2,C1-C2-C4-C5 108°; C2-C4-C5-N6 176°; C4-C5-N6-H18 -62°; C4-C5-C9-C10 56°; C5-C9-C10-C11 -158°; hydrogen bond N6-H···O12 2.20 Å,1.2
3,C1-C2-C4-C5 107°; C2-C4-C5-N6 -175°; C4-C5-N6-H18 177°; C4-C5-C9-C10 -179°; C5-C9-C10-C11 170°; hydrogen bond N6-H···O12 2.16 Å,1.8
4,C1-C2-C4-C5 -166°; C2-C4-C5-N6 177°; C4-C5-N6-H18 -60°; C4-C5-C9-C10 -180°; C5-C9-C10-C11 -169°; hydrogen bond N6-H···O12 2.13 Å,3.6
5,C1-C2-C4-C5 -113°; C2-C4-C5-N6 65°; C4-C5-N6-H18 68°; C4-C5-C9-C10 -51°; C5-C9-C10-C11 161°,6.3